# Calculated isomers (isolated molecules, 298.15 K, from a machine-learned potential, ±0.9 kJ/mol)

## C17H27N2OP

isomer                                      ΔH relative to the lowest isomer listed (kJ/mol)
CC(=O)N[C@@H]1CCCC[C@@H]1N(C)c1ccccc1P(C)C  0.0
CC(=O)N[C@@H]1CCCC[C@H]1N(C)c1ccccc1P(C)C   6.7

## C6H12BrNO

isomer                      ΔH relative to the lowest isomer listed (kJ/mol)
CN(C)[C@@H]1C[C@@H](Br)CO1  0.0
CN(C)[C@@H]1C[C@H](Br)CO1   0.8

## C7H13O3P

isomer                ΔH relative to the lowest isomer listed (kJ/mol)
C=CC/C=C/P(=O)(OC)OC  0.0
C=CC/C=C\P(=O)(OC)OC  5.4